## Bond dissociation enthalpies, calculated (isolated molecules, 298.15 K, machine-learned potential, ±0.5 kcal/mol)

### C#CC=CSCC=C

bond	radicals formed	bond dissociation enthalpy (kcal/mol)
C-S	C#CC=C[S] + [CH2]C=C	52.7
C-H	C#CC=CS[CH]C=C + [H]	82.5
C-S	[CH]=CC#C + C=CC[S]	90.1
C-C	C#CC=CS[CH2] + [CH]=C	94.2
C-H	C#C[C]=CSCC=C + [H]	102.1
C-H	C#CC=[C]SCC=C + [H]	106.3
C-H	C#CC=CSC[C]=C + [H]	107.7
C-H	[CH]=CCSC=CC#C + [H]	111.4
C-H	[C]#CC=CSCC=C + [H]	126.1
C-C	[C]#C + [CH]=CSCC=C	139.3

### C#CCC(C=C)SC=C

bond	radicals formed	bond dissociation enthalpy (kcal/mol)
C-S	C#CC[CH]C=C + C=C[S]	54.2
C-C	C#C[CH2] + C=C[CH]SC=C	60.2
C-H	C#CC[C](C=C)SC=C + [H]	82.3
C-S	C#CCC([S])C=C + [CH]=C	86.4
C-H	C#C[CH]C(C=C)SC=C + [H]	89.3
C-C	C#CC[CH]SC=C + [CH]=C	95.3
C-H	C#CCC(C=C)S[C]=C + [H]	104.1
C-H	C#CCC([C]=C)SC=C + [H]	109.4
C-H	[CH]=CSC(C=C)CC#C + [H]	111.4
C-H	[CH]=CC(CC#C)SC=C + [H]	111.7
C-C	[C]#C + [CH2]C(C=C)SC=C	124.3
C-H	[C]#CCC(C=C)SC=C + [H]	133.5

### C#CCC=CSC(C=C)P(C)C

bond	radicals formed	bond dissociation enthalpy (kcal/mol)
C-S	C#CCC=C[S] + C=C[CH]P(C)C	51.7
C-P	C#CCC=CS[CH]C=C + C[P]C	56.2
C-P	C#CCC=CSC(C=C)[P]C + [CH3]	75.0
C-H	C#C[CH]C=CSC(C=C)P(C)C + [H]	75.9
C-H	C#CCC=CS[C](C=C)P(C)C + [H]	82.5
C-S	[CH]=CCC#C + C=CC([S])P(C)C	86.1
C-C	C#C[CH2] + [CH]=CSC(C=C)P(C)C	90.2
C-C	C#CCC=CS[CH]P(C)C + [CH]=C	91.3
C-H	C#CCC=CSC(C=C)P([CH2])C + [H]	98.1
C-H	C#CCC=[C]SC(C=C)P(C)C + [H]	104.3
C-C	[C]#C + [CH2]C=CSC(C=C)P(C)C	107.0
C-H	C#CCC=CSC([C]=C)P(C)C + [H]	107.9
C-H	C#CC[C]=CSC(C=C)P(C)C + [H]	109.5
C-H	[CH]=CC(SC=CCC#C)P(C)C + [H]	111.5
C-H	[C]#CCC=CSC(C=C)P(C)C + [H]	133.2

### C#CCC=CSC(C=C)c1ccc(C)cc1

bond	radicals formed	bond dissociation enthalpy (kcal/mol)
C-S	C#CCC=C[S] + C=C[CH]c1ccc(C)cc1	45.4
C-H	C#C[CH]C=CSC(C=C)c1ccc(C)cc1 + [H]	75.9
C-H	C#CCC=CS[C](C=C)c1ccc(C)cc1 + [H]	77.4
C-C	C#CCC=CS[CH]c1ccc(C)cc1 + [CH]=C	84.1
C-C	C#CCC=CS[CH]C=C + Cc1cc[c]cc1	85.6
C-S	[CH]=CCC#C + C=CC([S])c1ccc(C)cc1	87.6
C-H	C#CCC=CSC(C=C)c1ccc([CH2])cc1 + [H]	89.4
C-C	C#C[CH2] + [CH]=CSC(C=C)c1ccc(C)cc1	90.0
C-C	C#CCC=CSC(C=C)c1cc[c]cc1 + [CH3]	103.6
C-H	C#CCC=[C]SC(C=C)c1ccc(C)cc1 + [H]	104.0
C-C	[C]#C + [CH2]C=CSC(C=C)c1ccc(C)cc1	107.1
C-H	C#CCC=CSC([C]=C)c1ccc(C)cc1 + [H]	108.4
C-H	C#CC[C]=CSC(C=C)c1ccc(C)cc1 + [H]	109.3
C-H	[CH]=CC(SC=CCC#C)c1ccc(C)cc1 + [H]	111.6
C-H	C#CCC=CSC(C=C)c1c[c]c(C)cc1 + [H]	112.4
C-H	C#CCC=CSC(C=C)c1[c]cc(C)cc1 + [H]	112.4
C-H	[C]#CCC=CSC(C=C)c1ccc(C)cc1 + [H]	133.2